**Calculated conformers (gas phase, atoms numbered as in the SMILES, hydrogens last, ±0.004 eV)**

NS(=O)(=O)c1[nH]ncc1C[C@@]1(Br)CCN[C@@]2(NO)CCCC[C@@H]2C1

{"conformer": "1", "shape": "H25-N1-S2-O3 18°; N1-S2-C5-N6 112°; C8-C9-C10-C11 73°; C9-C10-C11-Br12 -77°; N15-C16-N17-O18 51°; N15 on C16 equatorial; N17 on C16 axial; C24 on C23 equatorial; hydrogen bond O18-H···N15 2.06 Å", "relative_energy_ev": 0.000}
{"conformer": "2", "shape": "H25-N1-S2-O3 -107°; N1-S2-C5-N6 -86°; C8-C9-C10-C11 79°; C9-C10-C11-Br12 57°; N15-C16-N17-O18 51°; N15 on C16 equatorial; N17 on C16 axial; C24 on C23 equatorial; hydrogen bond O18-H···N15 2.07 Å", "relative_energy_ev": 0.063}
{"conformer": "3", "shape": "H25-N1-S2-O3 -142°; N1-S2-C5-N6 -119°; C8-C9-C10-C11 71°; C9-C10-C11-Br12 167°; N15-C16-N17-O18 51°; N15 on C16 equatorial; N17 on C16 axial; C24 on C23 equatorial; hydrogen bond O18-H···N15 2.07 Å", "relative_energy_ev": 0.111}
{"conformer": "4", "shape": "H25-N1-S2-O3 28°; N1-S2-C5-N6 -38°; C8-C9-C10-C11 -78°; C9-C10-C11-Br12 -64°; N15-C16-N17-O18 66°; N15 on C16 equatorial; N17 on C16 axial; C24 on C23 equatorial", "relative_energy_ev": 0.152}
{"conformer": "5", "shape": "H25-N1-S2-O3 144°; N1-S2-C5-N6 105°; C8-C9-C10-C11 72°; C9-C10-C11-Br12 -75°; N15-C16-N17-O18 -164°; N15 on C16 equatorial; N17 on C16 axial; C24 on C23 equatorial", "relative_energy_ev": 0.200}

NS(=O)(=O)c1[nH]ncc1C[C@@]1(Br)CCN[C@]2(NO)CCCC[C@@H]2C1

{"conformer": "1", "shape": "H25-N1-S2-O3 -111°; N1-S2-C5-N6 136°; C8-C9-C10-C11 88°; C9-C10-C11-Br12 -172°; N15-C16-N17-O18 -175°; N15 on C16 axial; N17 on C16 equatorial; C24 on C23 equatorial; hydrogen bond O18-H···O4 2.04 Å", "relative_energy_ev": 0.000}
{"conformer": "2", "shape": "H25-N1-S2-O3 0°; N1-S2-C5-N6 -97°; C8-C9-C10-C11 79°; C9-C10-C11-Br12 -61°; N15-C16-N17-O18 -174°; N15 on C16 axial; N17 on C16 equatorial; C24 on C23 equatorial", "relative_energy_ev": 0.095}
{"conformer": "3", "shape": "H25-N1-S2-O3 -179°; N1-S2-C5-N6 101°; C8-C9-C10-C11 79°; C9-C10-C11-Br12 -173°; N15-C16-N17-O18 -48°; N15 on C16 axial; N17 on C16 equatorial; C24 on C23 equatorial", "relative_energy_ev": 0.114}
{"conformer": "4", "shape": "H25-N1-S2-O3 45°; N1-S2-C5-N6 91°; C8-C9-C10-C11 -70°; C9-C10-C11-Br12 74°; N15-C16-N17-O18 57°; N15 on C16 axial; N17 on C16 equatorial; C24 on C23 equatorial; hydrogen bond N1-H···O18 1.91 Å", "relative_energy_ev": 0.154}
{"conformer": "5", "shape": "H25-N1-S2-O3 148°; N1-S2-C5-N6 107°; C8-C9-C10-C11 71°; C9-C10-C11-Br12 -76°; N15-C16-N17-O18 -76°", "relative_energy_ev": 0.210}

NS(=O)(=O)c1[nH]ncc1C[C@@]1(Br)CCN[C@]2(NO)CCCC[C@H]2C1

{"conformer": "1", "shape": "H25-N1-S2-O3 -27°; N1-S2-C5-N6 86°; C8-C9-C10-C11 -76°; C9-C10-C11-Br12 -63°; N15-C16-N17-O18 -61°; N15 on C16 equatorial; N17 on C16 axial; C24 on C23 equatorial", "relative_energy_ev": 0.000}
{"conformer": "2", "shape": "H25-N1-S2-O3 15°; N1-S2-C5-N6 140°; C8-C9-C10-C11 90°; C9-C10-C11-Br12 -165°; N15-C16-N17-O18 -49°; N15 on C16 equatorial; N17 on C16 axial; C24 on C23 equatorial; hydrogen bond O18-H···N15 2.06 Å", "relative_energy_ev": 0.050}
{"conformer": "3", "shape": "H25-N1-S2-O3 -8°; N1-S2-C5-N6 158°; C8-C9-C10-C11 86°; C9-C10-C11-Br12 65°; N15-C16-N17-O18 40°; N15 on C16 equatorial; N17 on C16 axial; C24 on C23 equatorial; hydrogen bond O18-H···N15 1.96 Å", "relative_energy_ev": 0.080}
{"conformer": "4", "shape": "H25-N1-S2-O3 20°; N1-S2-C5-N6 -40°; C8-C9-C10-C11 -80°; C9-C10-C11-Br12 -63°; N15-C16-N17-O18 -61°; N15 on C16 equatorial; N17 on C16 axial; C24 on C23 equatorial", "relative_energy_ev": 0.122}

O=CCO[C@@H]1C[C@@](Cl)(NC(=O)[C@@H](Cl)CNO)c2[nH]nnc2N1

{"conformer": "1", "shape": "O1-C2-C3-O4 -5°; C2-C3-O4-C5 70°; C3-O4-C5-C6 -180°; C6-C7-N9-C10 177°; C7-N9-C10-O11 -10°; hydrogen bond N18-H···O11 2.02 Å", "relative_energy_ev": 0.000}
{"conformer": "2", "shape": "O1-C2-C3-O4 5°; C2-C3-O4-C5 -67°; C3-O4-C5-C6 -81°; C6-C7-N9-C10 158°; C7-N9-C10-O11 13°; hydrogen bond O16-H···O1 2.02 Å", "relative_energy_ev": 0.110}
{"conformer": "3", "shape": "O1-C2-C3-O4 -9°; C2-C3-O4-C5 60°; C3-O4-C5-C6 156°; C6-C7-N9-C10 66°; C7-N9-C10-O11 0°", "relative_energy_ev": 0.170}
{"conformer": "4", "shape": "O1-C2-C3-O4 156°; C2-C3-O4-C5 -84°; C3-O4-C5-C6 -177°; C6-C7-N9-C10 179°; C7-N9-C10-O11 -12°; hydrogen bond N18-H···O11 2.01 Å", "relative_energy_ev": 0.172}
{"conformer": "5", "shape": "O1-C2-C3-O4 153°; C2-C3-O4-C5 -82°; C3-O4-C5-C6 -176°; C6-C7-N9-C10 66°; C7-N9-C10-O11 -1°", "relative_energy_ev": 0.175}

O=CCO[C@@H]1C[C@@](Cl)(NC(=O)[C@H](Cl)CNO)c2[nH]nnc2N1

{"conformer": "1", "shape": "O1-C2-C3-O4 -5°; C2-C3-O4-C5 70°; C3-O4-C5-C6 -178°; C6-C7-N9-C10 177°; C7-N9-C10-O11 -10°; hydrogen bond N18-H···O11 2.02 Å", "relative_energy_ev": 0.000}
{"conformer": "2", "shape": "O1-C2-C3-O4 7°; C2-C3-O4-C5 -67°; C3-O4-C5-C6 -122°; C6-C7-N9-C10 178°; C7-N9-C10-O11 -11°; hydrogen bond N18-H···O11 2.02 Å; hydrogen bond N22-H···O1 2.25 Å", "relative_energy_ev": 0.004}
{"conformer": "3", "shape": "O1-C2-C3-O4 -168°; C2-C3-O4-C5 173°; C3-O4-C5-C6 -177°; C6-C7-N9-C10 177°; C7-N9-C10-O11 -10°; hydrogen bond N18-H···O11 2.02 Å", "relative_energy_ev": 0.009}
{"conformer": "4", "shape": "O1-C2-C3-O4 -5°; C2-C3-O4-C5 73°; C3-O4-C5-C6 -173°; C6-C7-N9-C10 -179°; C7-N9-C10-O11 -15°; hydrogen bond N9-H···O16 2.28 Å; hydrogen bond N18-H···O11 2.01 Å", "relative_energy_ev": 0.112}
{"conformer": "5", "shape": "O1-C2-C3-O4 -173°; C2-C3-O4-C5 175°; C3-O4-C5-C6 -176°; C6-C7-N9-C10 66°; C7-N9-C10-O11 0°; hydrogen bond N15-H···O11 2.17 Å", "relative_energy_ev": 0.176}

O=CCO[C@@H]1C[C@](Cl)(NC(=O)[C@@H](Cl)CNO)c2[nH]nnc2N1

{"conformer": "1", "shape": "O1-C2-C3-O4 -4°; C2-C3-O4-C5 72°; C3-O4-C5-C6 -177°; C6-C7-N9-C10 -175°; C7-N9-C10-O11 -6°; hydrogen bond N9-H···O4 2.27 Å; hydrogen bond N18-H···O11 2.21 Å", "relative_energy_ev": 0.000}
{"conformer": "2", "shape": "O1-C2-C3-O4 5°; C2-C3-O4-C5 -68°; C3-O4-C5-C6 -124°; C6-C7-N9-C10 -177°; C7-N9-C10-O11 10°; hydrogen bond N18-H···O11 2.01 Å; hydrogen bond N22-H···O1 2.24 Å", "relative_energy_ev": 0.001}
{"conformer": "3", "shape": "O1-C2-C3-O4 5°; C2-C3-O4-C5 -68°; C3-O4-C5-C6 -123°; C6-C7-N9-C10 -178°; C7-N9-C10-O11 10°; hydrogen bond N15-H···O11 2.20 Å; hydrogen bond N18-H···O11 2.02 Å; hydrogen bond N22-H···O1 2.25 Å", "relative_energy_ev": 0.008}
{"conformer": "4", "shape": "O1-C2-C3-O4 0°; C2-C3-O4-C5 85°; C3-O4-C5-C6 -105°; C6-C7-N9-C10 -178°; C7-N9-C10-O11 3°; hydrogen bond N9-H···O1 2.14 Å; hydrogen bond N18-H···O11 2.16 Å", "relative_energy_ev": 0.016}
{"conformer": "5", "shape": "O1-C2-C3-O4 -7°; C2-C3-O4-C5 92°; C3-O4-C5-C6 79°; C6-C7-N9-C10 -178°; C7-N9-C10-O11 11°; hydrogen bond N15-H···O11 2.20 Å; hydrogen bond N18-H···O11 2.01 Å", "relative_energy_ev": 0.027}